Conformers (computed, gas phase, atoms numbered as in the SMILES, hydrogens last, ±0.4 kJ/mol)

CC(C)(C)[C@H](O)Cc1ccc(C#N)cc1:

conformer: shape | relative energy (kJ/mol)
- 1: C1-C2-C5-O6 -176°; C2-C5-O6-H26 174°; C2-C5-C7-C8 -177°; C5-C7-C8-C9 -94° | 0.0
- 2: C1-C2-C5-O6 -56°; C2-C5-O6-H26 -64°; C2-C5-C7-C8 -171°; C5-C7-C8-C9 84° | 8.2
- 3: C1-C2-C5-O6 -66°; C2-C5-O6-H26 57°; C2-C5-C7-C8 60°; C5-C7-C8-C9 -118° | 9.2
- 4: C1-C2-C5-O6 -51°; C2-C5-O6-H26 60°; C2-C5-C7-C8 -68°; C5-C7-C8-C9 -62° | 10.3
- 5: C1-C2-C5-O6 54°; C2-C5-O6-H26 -63°; C2-C5-C7-C8 70°; C5-C7-C8-C9 -107° | 11.0

CC(C)(C)[C@H]1C[C@H](C=O)CO1:

- 1: C1-C2-C5-C6 59°; C6-C7-C8-O9 8° | 0.0
- 2: C1-C2-C5-C6 65°; C6-C7-C8-O9 127° | 1.9
- 3: C1-C2-C5-C6 58°; C6-C7-C8-O9 115° | 4.7

CC(C)(C)[C@H]1C[C@@H](C=O)CO1:

- 1: C1-C2-C5-C6 60°; C6-C7-C8-O9 -12° | 0.0
- 2: C1-C2-C5-C6 -62°; C6-C7-C8-O9 -120° | 2.4
- 3: C1-C2-C5-C6 177°; C6-C7-C8-O9 6° | 6.9

N#CCCC(O)(C#N)C#N:

- 1: C2-C3-C4-C5 180°; C3-C4-C5-O6 59°; C4-C5-O6-H15 178° | 0.0
- 2: C2-C3-C4-C5 -180°; C3-C4-C5-O6 180°; C4-C5-O6-H15 179° | 1.1
- 3: C2-C3-C4-C5 54°; C3-C4-C5-O6 -77°; C4-C5-O6-H15 61°; hydrogen bond O6-H···N1 2.29 Å | 3.1
- 4: C2-C3-C4-C5 -80°; C3-C4-C5-O6 59°; C4-C5-O6-H15 -179° | 6.6
- 5: C2-C3-C4-C5 179°; C3-C4-C5-O6 177°; C4-C5-O6-H15 64° | 8.1

CS(=O)(=O)CNC(=O)[C@H](CF)[N+](=O)[O-]:

- 1: C1-S2-C5-N6 -104°; S2-C5-N6-C7 71°; C5-N6-C7-O8 12°; N6-C7-C9-C10 91°; C7-C9-C10-F11 173°; hydrogen bond N6-H···O13 2.04 Å | 0.0
- 2: C1-S2-C5-N6 -65°; S2-C5-N6-C7 101°; C5-N6-C7-O8 7°; N6-C7-C9-C10 176°; C7-C9-C10-F11 175°; hydrogen bond N6-H···O13 2.29 Å | 0.9
- 3: C1-S2-C5-N6 71°; S2-C5-N6-C7 -97°; C5-N6-C7-O8 0°; N6-C7-C9-C10 166°; C7-C9-C10-F11 172°; hydrogen bond N6-H···O13 2.18 Å | 1.1
- 4: C1-S2-C5-N6 67°; S2-C5-N6-C7 -99°; C5-N6-C7-O8 -4°; N6-C7-C9-C10 85°; C7-C9-C10-F11 172°; hydrogen bond N6-H···O13 2.07 Å | 2.9
- 5: C1-S2-C5-N6 68°; S2-C5-N6-C7 -102°; C5-N6-C7-O8 -6°; N6-C7-C9-C10 33°; C7-C9-C10-F11 -64° | 2.9

NC[C@H]1C(=O)N[C@H]1N:

- 1: H9-N1-C2-C3 -174°; N1-C2-C3-C4 -39°; N6-C7-N8-H16 49°; hydrogen bond N8-H···N1 2.25 Å | 0.0
- 2: H9-N1-C2-C3 -178°; N1-C2-C3-C4 -39°; N6-C7-N8-H16 -166°; hydrogen bond N8-H···N1 2.22 Å | 3.1
- 3: H9-N1-C2-C3 -174°; N1-C2-C3-C4 -175°; N6-C7-N8-H16 -81° | 9.0
- 4: H9-N1-C2-C3 54°; N1-C2-C3-C4 -172°; N6-C7-N8-H16 -81° | 10.4
- 5: H9-N1-C2-C3 -58°; N1-C2-C3-C4 74°; N6-C7-N8-H16 -79° | 11.6